**Computed geometry (gas phase, Å, at the energy minimum)**

FC(F)(F)c1ccc2cnoc2c1, C8H4F3NO

Rotational constants (GHz): 2.135, 0.473, 0.415

17
FC(F)(F)c1ccc2cnoc2c1
C -0.1975 2.1761 -1.5300
H -1.3551 -0.2831 -1.8592
F -0.9584 1.9507 -2.6021
H 1.2333 2.0165 0.6971
C 0.2430 -1.1840 1.0355
F -0.7383 3.2052 -0.8653
C -0.7361 -0.2014 -0.9802
C 0.9068 0.0078 1.3494
C 0.1241 -2.4941 1.5961
O -1.0904 -2.4926 -0.2108
C -0.5506 -1.2631 -0.1002
F 0.9991 2.5869 -1.9677
C -0.0709 0.9645 -0.6520
H 1.5292 0.0921 2.2277
N -0.6478 -3.2578 0.8786
H 0.5698 -2.9008 2.4881
C 0.7398 1.0771 0.4952

FC(F)(F)c1cccc(/C=C\c2c[nH]c(S)n2)c1, C12H9F3N2S

Rotational constants (GHz): 0.493, 0.291, 0.208

27
FC(F)(F)c1cccc(/C=C\c2c[nH]c(S)n2)c1
C 1.1809 -0.7288 0.9127
C 2.9271 1.2268 -0.0956
H -1.8357 2.2924 -1.4921
F 1.3735 0.2157 -3.1353
H 3.5871 1.9851 -0.4894
C 0.2873 -1.7476 1.4846
H -4.8292 -0.1764 -0.4910
H 3.8566 1.1598 1.8346
N -3.8830 -0.2677 -0.1700
C 1.7094 1.1934 -2.2864
C 1.0651 -0.2871 -0.4048
C -3.3425 -1.3371 0.5062
C 3.0733 0.7626 1.2055
S -3.1367 2.1241 -1.2303
F 2.7916 1.7991 -2.7844
C -2.0092 -1.0477 0.6576
H 0.3007 -0.6981 -1.0442
H -1.4913 -2.7398 1.8423
C -2.8691 0.6144 -0.3894
C 1.9252 0.6855 -0.8944
H -3.9326 -2.1805 0.8150
C -1.0433 -1.8889 1.3420
C 2.2130 -0.2098 1.6995
F 0.7088 2.0958 -2.3334
H 0.7770 -2.4710 2.1269
N -1.7341 0.1902 0.0980
H 2.3297 -0.5642 2.7155

FC(F)(F)c1cccc(NC2CCCCC2)c1, C13H16F3N

Rotational constants (GHz): 1.260, 0.180, 0.171

33
FC(F)(F)c1cccc(NC2CCCCC2)c1
H -1.2238 -2.0443 3.1334
H -2.2390 1.5596 1.3417
N -0.3325 0.8510 -0.3788
H -1.5435 -0.8234 -0.3947
F 3.7897 2.6042 -3.2623
C 3.0197 0.8576 -1.8860
C -3.5321 -0.1620 1.3659
H 2.2347 -2.3863 -2.3371
C 4.0887 1.8671 -2.1811
H 0.2515 -1.2359 1.2928
C -1.6652 -1.5990 2.2411
C -1.2543 -0.0369 0.3091
H -1.9183 -2.4250 1.5691
C 2.1389 -1.3528 -2.0352
H -0.3547 0.1123 2.2428
C 0.9833 -0.9451 -1.3818
H 1.7822 2.3152 -0.9221
H -3.8646 -0.9318 0.6631
H -3.6659 -1.5019 3.0546
F 4.2579 2.7286 -1.1686
C -2.5144 0.7372 0.6711
H -2.9374 1.1818 -0.2304
C 0.8284 0.3869 -0.9747
C 3.1707 -0.4616 -2.2988
H -2.6935 -0.0691 3.3426
H -4.4150 0.4174 1.6376
H -0.2238 1.7455 0.0729
C 1.8724 1.2827 -1.2342
H 4.0712 -0.7816 -2.7988
C -0.6536 -0.6865 1.5557
H 0.2035 -1.6666 -1.1897
F 5.2736 1.2964 -2.4171
C -2.9348 -0.8337 2.5980

FC(F)(F)c1cccc2c1CCC[C@@H]2/C=N/c1cccnc1, C17H15F3N2

Rotational constants (GHz): 0.695, 0.116, 0.108

37
FC(F)(F)c1cccc2c1CCC[C@@H]2/C=N/c1cccnc1
F 3.4848 2.5513 -3.3036
H -1.6029 -1.1920 -2.2602
C 1.4483 1.1758 -1.5190
C 1.7959 0.0782 0.6122
H 3.4123 0.7964 1.8244
H -1.3774 0.1020 0.7616
H 4.0642 2.5420 0.1925
C -0.0747 0.0498 -3.1785
H 0.0025 2.1489 -2.7494
H 1.5050 -0.6888 1.3188
H -0.6807 0.2292 -4.0662
C 2.9758 3.0761 -2.1766
C -0.9488 -0.3580 -2.0067
F 3.9231 3.8659 -1.6643
C -1.7174 -2.6291 3.2591
N -1.1521 -1.9423 1.0091
H -4.5204 -1.8730 4.9877
C -0.0795 -0.7544 -0.8125
C 2.8665 0.9060 0.8987
C 3.2348 1.8844 -0.0158
H -2.3905 -3.1259 5.2407
C -2.0429 -1.9284 2.1018
C -0.9364 -0.8392 0.4116
N -4.1493 -1.2647 3.0607
H 0.3280 -1.7529 -0.9883
F 1.9649 3.8757 -2.5459
H 0.6200 -0.7593 -3.4176
C -2.6092 -2.6061 4.3194
C 0.6990 1.3102 -2.8265
H -3.5878 -0.7845 1.1377
H -0.7814 -3.1670 3.3118
H -1.5904 0.4851 -1.7303
H 1.3911 1.5596 -3.6273
C 1.0768 0.2060 -0.5802
C -3.8046 -1.9083 4.1774
C -3.2804 -1.2827 2.0499
C 2.5339 2.0139 -1.2064

FC(F)(F)c1cccc2c1CCC[C@@H]2/C=N\c1cccnc1, C17H15F3N2

Rotational constants (GHz): 0.665, 0.137, 0.127

37
FC(F)(F)c1cccc2c1CCC[C@@H]2/C=N\c1cccnc1
C -1.5007 2.6708 1.0994
H -2.9324 4.5477 -1.3155
H -1.1775 -0.3439 2.3953
H -3.3466 2.4690 0.0241
H 1.7230 1.1777 1.8503
C -0.9794 0.4990 1.7330
H 0.1541 1.1348 0.0498
C -1.0678 4.9493 -0.3307
H -2.8388 -2.3267 -1.7183
C -0.8701 -3.1772 -1.6463
F 0.8810 -5.1272 -2.1454
H 2.3646 -2.4067 0.9715
C -0.3821 3.4874 1.2787
C -0.1773 -0.9632 -0.0924
C -1.4781 -1.1239 -0.5793
H -0.8625 5.8528 -0.8889
F 2.0742 -4.5587 -0.4528
C -1.8291 -2.2173 -1.3504
H 3.5166 -0.2787 0.9772
H -1.1257 -4.0389 -2.2426
C 0.4257 -3.0252 -1.1731
C -2.2245 4.2162 -0.5700
F 2.3838 -3.6090 -2.3612
C -2.4540 3.0626 0.1649
H -2.2225 -0.3732 -0.3444
N -1.7099 1.5290 1.8979
C 1.4659 0.1945 1.4561
C 2.2214 -1.7530 0.1075
C 0.1233 0.2799 0.7301
H 2.9246 -2.0902 -0.6507
C 1.4381 -4.0798 -1.5316
H 2.5709 0.3170 -0.3785
H 0.3542 3.2247 2.0289
C 0.8032 -1.9163 -0.3946
C 2.5338 -0.3205 0.5085
N -0.1591 4.6021 0.5835
H 1.3797 -0.4848 2.3101